Conformers of CSC1=CCC[C@H]1C#N (computed, isolated molecules, atoms numbered as in the SMILES, hydrogens last, ±0.004 eV)

conformer,shape,ΔE (eV)
1,C1-S2-C3-C4 -139°,0.000
2,C1-S2-C3-C4 -118°,0.006